**Bond strengths (computed, gas phase, 298.15 K, some bonds left out, from a machine-learned potential, ±0.5 kcal/mol)**

Cc1nncc(OC(Cl)NO)c1Br:

bond	radicals formed	bond dissociation enthalpy (kcal/mol)
C-C	methyl radical, [CH3] + ONC(Cl)Oc1cnn[c]c1Br	104.1
C-O	Cc1nnc[c]c1Br + [O]C(Cl)NO	100.0
C-O	Cc1nncc([O])c1Br + ON[CH]Cl	68.2
C-Cl	Cc1nncc(O[CH]NO)c1Br + chlorine atom, [Cl]	80.3
C-N	Cc1nncc(O[CH]Cl)c1Br + [NH]O	71.2
N-O	Cc1nncc(OC([NH])Cl)c1Br + hydroxyl radical, [OH]	64.2
C-Br	Cc1[c]c(OC(Cl)NO)cnn1 + bromine atom, [Br]	79.5
C-H	[CH2]c1nncc(OC(Cl)NO)c1Br + hydrogen atom, [H]	92.7
C-H	Cc1nn[c]c(OC(Cl)NO)c1Br + hydrogen atom, [H]	107.2
C-H	Cc1nncc(O[C](Cl)NO)c1Br + hydrogen atom, [H]	95.1
N-H	Cc1nncc(OC(Cl)[N]O)c1Br + hydrogen atom, [H]	85.4
O-H	Cc1nncc(OC(Cl)N[O])c1Br + hydrogen atom, [H]	79.7

CC(=O)Nc1ccc(-c2ccccc2)s1:

bond	radicals formed	bond dissociation enthalpy (kcal/mol)
C-C	methyl radical, [CH3] + O=[C]Nc1ccc(-c2ccccc2)s1	89.8
C-N	acetyl radical, C[C]=O + [NH]c1ccc(-c2ccccc2)s1	72.3
C-N	CC([NH])=O + [c]1ccc(-c2ccccc2)s1	112.4
C-C	CC(=O)Nc1cc[c]s1 + phenyl radical, [c]1ccccc1	123.5
C-H	[CH2]C(=O)Nc1ccc(-c2ccccc2)s1 + hydrogen atom, [H]	97.5
N-H	CC(=O)[N]c1ccc(-c2ccccc2)s1 + hydrogen atom, [H]	82.3
C-H	CC(=O)Nc1[c]cc(-c2ccccc2)s1 + hydrogen atom, [H]	116.0
C-H	CC(=O)Nc1c[c]c(-c2ccccc2)s1 + hydrogen atom, [H]	114.9
C-H	CC(=O)Nc1ccc(-c2[c]cccc2)s1 + hydrogen atom, [H]	112.4
C-H	CC(=O)Nc1ccc(-c2c[c]ccc2)s1 + hydrogen atom, [H]	112.5
C-H	CC(=O)Nc1ccc(-c2cc[c]cc2)s1 + hydrogen atom, [H]	113.0

N#Cc1ccc(C2CN2CN)cc1:

bond	radicals formed	bond dissociation enthalpy (kcal/mol)
C-C	[C]#N + NCN1CC1c1cc[c]cc1	134.5
C-C	N#Cc1cc[c]cc1 + NCN1[CH]C1	111.3
C-N	N#Cc1ccc(C2C[N]2)cc1 + [CH2]N	77.3
C-N	[CH2]N1CC1c1ccc(C#N)cc1 + amino radical, [NH2]	85.4
C-H	N#Cc1[c]cc(C2CN2CN)cc1 + hydrogen atom, [H]	114.2
C-H	N#Cc1c[c]c(C2CN2CN)cc1 + hydrogen atom, [H]	114.6
C-H	N#Cc1ccc([C]2CN2CN)cc1 + hydrogen atom, [H]	95.6
C-H	N#Cc1ccc(C2[CH]N2CN)cc1 + hydrogen atom, [H]	104.8
C-H	N#Cc1ccc(C2CN2[CH]N)cc1 + hydrogen atom, [H]	93.4
N-H	N#Cc1ccc(C2CN2C[NH])cc1 + hydrogen atom, [H]	102.3

BrC=C=Cc1ccncc1:

bond	radicals formed	bond dissociation enthalpy (kcal/mol)
C-Br	bromine atom, [Br] + [CH]=C=Cc1ccncc1	51.9
C-C	[CH]=C=CBr + [c]1ccncc1	94.1
C-H	Br[C]=C=Cc1ccncc1 + hydrogen atom, [H]	89.1
C-H	BrC=C=[C]c1ccncc1 + hydrogen atom, [H]	86.1
C-H	BrC=C=Cc1[c]cncc1 + hydrogen atom, [H]	113.6
C-H	BrC=C=Cc1c[c]ncc1 + hydrogen atom, [H]	107.4

CC(=O)c1ccc(F)cc1:

bond	radicals formed	bond dissociation enthalpy (kcal/mol)
C-C	methyl radical, [CH3] + O=[C]c1ccc(F)cc1	85.0
C-C	acetyl radical, C[C]=O + Fc1cc[c]cc1	98.8
C-F	CC(=O)c1cc[c]cc1 + fluorine atom, [F]	126.8
C-H	[CH2]C(=O)c1ccc(F)cc1 + hydrogen atom, [H]	96.8
C-H	CC(=O)c1[c]cc(F)cc1 + hydrogen atom, [H]	112.1
C-H	CC(=O)c1c[c]c(F)cc1 + hydrogen atom, [H]	115.2

O=CCOc1cccc(S)c1:

bond	radicals formed	bond dissociation enthalpy (kcal/mol)
C-C	formyl radical, [CH]=O + [CH2]Oc1cccc(S)c1	79.0
C-O	[CH2]C=O + [O]c1cccc(S)c1	57.5
C-O	[O]CC=O + Sc1c[c]ccc1	101.3
C-S	O=CCOc1c[c]ccc1 + sulfanyl radical, [SH]	87.6
C-H	O=[C]COc1cccc(S)c1 + hydrogen atom, [H]	89.7
C-H	O=C[CH]Oc1cccc(S)c1 + hydrogen atom, [H]	85.0
C-H	O=CCOc1[c]ccc(S)c1 + hydrogen atom, [H]	113.2
C-H	O=CCOc1c[c]cc(S)c1 + hydrogen atom, [H]	112.7
C-H	O=CCOc1cc[c]c(S)c1 + hydrogen atom, [H]	114.0
S-H	O=CCOc1cccc([S])c1 + hydrogen atom, [H]	80.4
C-H	O=CCOc1[c]c(S)ccc1 + hydrogen atom, [H]	113.0

CC(C)(C)NC(CN)C(=O)O:

bond	radicals formed	bond dissociation enthalpy (kcal/mol)
C-C	methyl radical, [CH3] + C[C](C)NC(CN)C(=O)O	83.7
C-N	tert-butyl radical, C[C](C)C + [NH]C(CN)C(=O)O	84.0
C-N	CC(C)(C)[NH] + NC[CH]C(=O)O	79.9
C-C	CC(C)(C)N[CH]C(=O)O + [CH2]N	64.1
C-N	[CH2]C(NC(C)(C)C)C(=O)O + amino radical, [NH2]	89.1
C-C	CC(C)(C)N[CH]CN + O=[C]O	85.7
C-O	CC(C)(C)NC([C]=O)CN + hydroxyl radical, [OH]	110.9
C-H	[CH2]C(C)(C)NC(CN)C(=O)O + hydrogen atom, [H]	102.9
N-H	CC(C)(C)[N]C(CN)C(=O)O + hydrogen atom, [H]	98.6
C-H	CC(C)(C)N[C](CN)C(=O)O + hydrogen atom, [H]	85.8
C-H	CC(C)(C)NC([CH]N)C(=O)O + hydrogen atom, [H]	94.1
N-H	CC(C)(C)NC(C[NH])C(=O)O + hydrogen atom, [H]	101.2

SCOCOCS:

bond	radicals formed	bond dissociation enthalpy (kcal/mol)
C-S	sulfanyl radical, [SH] + [CH2]OCOCS	72.7
C-O	[CH2]S + [O]COCS	78.8
C-O	[O]CS + [CH2]OCS	89.2
S-H	[S]COCOCS + hydrogen atom, [H]	87.2
C-H	S[CH]OCOCS + hydrogen atom, [H]	95.6
C-H	SCO[CH]OCS + hydrogen atom, [H]	98.3